Bonds broken and formed (computed, gas phase, 298.15 K, bond dissociation enthalpies in kcal/mol, ±0.6 kcal/mol)

CN(C)c1ccc(CO)nn1 + ClCl → Cl + CN(C)c1ccc(C(O)Cl)nn1: ΔH -33.9 kcal/mol
  broken: H-C in CN(C)c1ccc(CO)nn1 80.1, Cl-Cl in ClCl 57.8
  formed: H-Cl in Cl 103.0, C-Cl in CN(C)c1ccc(C(O)Cl)nn1 68.8